Vibrations of CC/C=C\C(=O)OCO, C6H10O3, calculated (isolated molecules, harmonic):

Harmonic vibrations (cm^-1): 34, 50, 97, 141, 204, 229, 244, 322, 360, 424, 471, 551, 625, 720, 749, 814, 844, 872, 934, 997, 1013, 1040, 1075, 1097, 1131, 1141, 1226, 1267, 1308, 1312, 1350, 1408, 1418, 1446, 1468, 1495, 1507, 1514, 1521, 1694, 1753, 3042, 3057, 3074, 3113, 3129, 3136, 3152, 3177, 3206, 3797
Zero-point energy: 417.2 kJ/mol
Entropy at 298.15 K (vibrations below 60 cm^-1 counted as 60): 409.2 J/(mol K)
Rotational constants (GHz): 3.721, 0.830, 0.729